## Bond strengths of CC(CCF)S(C)(=O)=O (calculated, gas phase, 298.15 K, ±2 kJ/mol)

{"bond": "C-F", "radicals_formed": "[CH2]CC(C)S(C)(=O)=O + fluorine atom ([F])", "bond_dissociation_enthalpy_kj_per_mol": 472.5}
{"bond": "C-H", "radicals_formed": "[CH2]S(=O)(=O)C(C)CCF + hydrogen atom ([H])", "bond_dissociation_enthalpy_kj_per_mol": 435.4}
{"bond": "C-H", "radicals_formed": "[CH2]C(CCF)S(C)(=O)=O + hydrogen atom ([H])", "bond_dissociation_enthalpy_kj_per_mol": 420.4}
{"bond": "C-H", "radicals_formed": "CC(C[CH]F)S(C)(=O)=O + hydrogen atom ([H])", "bond_dissociation_enthalpy_kj_per_mol": 415.5}
{"bond": "C-H", "radicals_formed": "CC([CH]CF)S(C)(=O)=O + hydrogen atom ([H])", "bond_dissociation_enthalpy_kj_per_mol": 411.8}
{"bond": "C-H", "radicals_formed": "C[C](CCF)S(C)(=O)=O + hydrogen atom ([H])", "bond_dissociation_enthalpy_kj_per_mol": 402.1}
{"bond": "C-C", "radicals_formed": "[CH2]C(C)S(C)(=O)=O + [CH2]F", "bond_dissociation_enthalpy_kj_per_mol": 379.0}
{"bond": "C-C", "radicals_formed": "C[CH]S(C)(=O)=O + [CH2]CF", "bond_dissociation_enthalpy_kj_per_mol": 376.9}
{"bond": "C-C", "radicals_formed": "methyl radical ([CH3]) + CS(=O)(=O)[CH]CCF", "bond_dissociation_enthalpy_kj_per_mol": 376.4}
{"bond": "C-S", "radicals_formed": "CC(CCF)[S](=O)=O + methyl radical ([CH3])", "bond_dissociation_enthalpy_kj_per_mol": 296.9}
{"bond": "C-S", "radicals_formed": "C[CH]CCF + C[S](=O)=O", "bond_dissociation_enthalpy_kj_per_mol": 296.7}